Computed conformers of C[C@@H](Cl)CCC(C)(C)C (isolated molecules, atoms numbered as in the SMILES, hydrogens last, ±0.004 eV)

conformer  shape                                                 relative energy (eV)
1          C1-C2-C4-C5 175°; C2-C4-C5-C6 -177°; C4-C5-C6-C7 61°  0.000
2          C1-C2-C4-C5 64°; C2-C4-C5-C6 174°; C4-C5-C6-C7 -62°   0.022
3          C1-C2-C4-C5 174°; C2-C4-C5-C6 -94°; C4-C5-C6-C7 -66°  0.075
4          C1-C2-C4-C5 73°; C2-C4-C5-C6 99°; C4-C5-C6-C7 -175°   0.099
5          C1-C2-C4-C5 59°; C2-C4-C5-C6 66°; C4-C5-C6-C7 43°     0.115